Calculated reaction thermochemistry (gas phase, 298.15 K, from a machine-learned potential, ±0.8 kcal/mol):

reaction: ΔH (kcal/mol); Gibbs energy of reaction (kcal/mol)
O=[N+]([O-])C(Br)(CBr)COC=CC1CO1 ⇌ C=C(COC=CC1CO1)[N+](=O)[O-] + BrBr: 23.1; 11.1
C=C(COC1CC=CCC1C1CO1)[N+](=O)[O-] ⇌ C=C(COC=CC1CO1)[N+](=O)[O-] + C=CC=C: 38.7; 23.7